Relaxed molecules, calculated positions (Å). Atoms in the order of the SMILES, hydrogens last

21
C6H10O4Si
C -1.267 -1.102 -3.082
O -0.508 -1.368 -1.892
C -0.508 -0.380 -1.005
O -1.139 0.643 -1.117
C 0.395 -0.674 0.161
C 1.797 -0.129 -0.123
O 2.362 -0.079 -1.173
O 2.338 0.307 1.033
C 1.427 0.090 2.124
C 0.034 -0.006 1.485
Si -0.796 1.702 1.420
H -0.857 -0.236 -3.595
H -2.306 -0.913 -2.828
H -1.170 -1.993 -3.689
H 0.501 -1.756 0.263
H 1.548 0.922 2.813
H 1.712 -0.835 2.627
H -0.607 -0.650 2.091
H -0.069 2.639 0.550
H -0.653 2.181 2.817
H -2.232 1.638 1.119

Bonds of each atom but hydrogen, with their lengths:
C1: O2 1.436, H12 1.087, H13 1.086, H14 1.082
O2: C1 1.436, C3 1.328
C3: O2 1.328, O4 1.207, C5 1.504
O4: C3 1.207
C5: C3 1.504, C6 1.531, C10 1.526, H15 1.092
C6: C5 1.531, O7 1.193, O8 1.349
O7: C6 1.193
O8: C6 1.349, C9 1.438
C9: O8 1.438, C10 1.536, H16 1.087, H17 1.091
C10: C5 1.526, C9 1.536, Si11 1.900, H18 1.092
Si11: C10 1.900, H19 1.471, H20 1.484, H21 1.469

Double bonds: C3=O4, C6=O7

SMILES: COC(=O)[C@H]1C(=O)OC[C@H]1[SiH3]

---

24
C11H11FO
O 3.717 0.266 -3.082
C 2.693 1.135 -2.604
C 2.941 1.546 -1.189
C 2.146 1.298 -0.135
C 0.876 0.597 -0.151
C 0.159 0.396 0.970
C -1.117 -0.309 1.082
C -1.793 -0.851 -0.020
C -2.998 -1.518 0.135
C -3.531 -1.643 1.408
F -4.699 -2.288 1.559
C -2.900 -1.125 2.523
C -1.695 -0.458 2.347
H 3.782 -0.468 -2.467
H 2.731 2.004 -3.259
H 1.712 0.675 -2.725
H 3.876 2.066 -1.019
H 2.471 1.647 0.839
H 0.511 0.221 -1.098
H 0.556 0.786 1.902
H -1.378 -0.752 -1.013
H -3.525 -1.939 -0.708
H -3.349 -1.243 3.497
H -1.187 -0.047 3.209

Bonds of each atom but hydrogen, with their lengths:
O1: C2 1.426, H14 0.960
C2: O1 1.426, C3 1.494, H15 1.089, H16 1.090
C3: C2 1.494, C4 1.343, H17 1.083
C4: C3 1.343, C5 1.451, H18 1.084
C5: C4 1.451, C6 1.346, H19 1.082
C6: C5 1.346, C7 1.462, H20 1.086
C7: C6 1.462, C8 1.402, C13 1.399
C8: C7 1.402, C9 1.386, H21 1.081
C9: C8 1.386, C10 1.386, H22 1.080
C10: C9 1.386, F11 1.343, C12 1.382
F11: C10 1.343
C12: C10 1.382, C13 1.388, H23 1.079
C13: C7 1.399, C12 1.388, H24 1.082

Double bonds: C3=C4, C5=C6
Aromatic bonds: C7:C8, C7:C13, C8:C9, C9:C10, C10:C12, C12:C13

C3=C4 Z: C2 and C5 on the same side
C5=C6 E: C4 and C7 on opposite sides

SMILES: OC/C=C\C=C\c1ccc(F)cc1

---

27
C8H15NO2Si
C 1.110 -0.206 2.798
Si 0.678 0.676 1.218
C 2.184 1.462 0.441
C -0.645 1.956 1.515
C -0.016 -0.601 0.018
C -1.434 -1.064 0.380
O -1.943 -1.618 1.320
N -1.944 -0.554 -0.784
C -0.667 -0.082 -1.300
C -0.210 -0.754 -2.559
C -0.687 -2.079 -2.942
O -1.202 -0.898 -3.577
H 1.421 0.495 3.574
H 1.921 -0.919 2.644
H 0.243 -0.759 3.162
H 2.621 2.209 1.106
H 2.952 0.717 0.230
H 1.934 1.962 -0.496
H -0.930 2.470 0.596
H -1.540 1.496 1.936
H -0.295 2.713 2.220
H 0.672 -1.434 -0.135
H -2.883 -0.473 -1.137
H -0.636 1.004 -1.428
H 0.759 -0.431 -2.925
H -0.069 -2.698 -3.577
H -1.393 -2.590 -2.302

Bonds of each atom but hydrogen, with their lengths:
C1: Si2 1.860, H13 1.091, H14 1.091, H15 1.091
Si2: C1 1.860, C3 1.868, C4 1.865, C5 1.885
C3: Si2 1.868, H16 1.091, H17 1.091, H18 1.091
C4: Si2 1.865, H19 1.091, H20 1.091, H21 1.092
C5: Si2 1.885, C6 1.535, C9 1.559, H22 1.091
C6: C5 1.535, O7 1.204, N8 1.369
O7: C6 1.204
N8: C6 1.369, C9 1.456, H23 1.006
C9: C5 1.559, N8 1.456, C10 1.499, H24 1.094
C10: C9 1.499, C11 1.459, O12 1.429, H25 1.085
C11: C10 1.459, O12 1.436, H26 1.081, H27 1.081
O12: C10 1.429, C11 1.436

Double bond: C6=O7

SMILES: C[Si](C)(C)[C@H]1C(=O)N[C@@H]1[C@H]1CO1

---

12
C3H5BrFNO
N -1.850 -0.230 0.539
C -0.834 -0.549 -0.283
O -0.953 -0.953 -1.423
C 0.560 -0.413 0.312
F 0.505 0.021 1.627
C 1.424 0.511 -0.507
Br 0.703 2.309 -0.551
H -1.667 0.201 1.424
H -2.781 -0.235 0.163
H 1.013 -1.406 0.311
H 2.419 0.585 -0.081
H 1.459 0.159 -1.531

Bonds of each atom but hydrogen, with their lengths:
N1: C2 1.345, H8 1.001, H9 1.004
C2: N1 1.345, O3 1.215, C4 1.522
O3: C2 1.215
C4: C2 1.522, F5 1.386, C6 1.507, H10 1.091
F5: C4 1.386
C6: C4 1.507, Br7 1.938, H11 1.085, H12 1.083
Br7: C6 1.938

Double bond: C2=O3

C4 [C@H]: H10, F5, C6 anticlockwise seen from C2

SMILES: NC(=O)[C@H](F)CBr

---

30
C11H15NO2S
C -2.836 -0.307 -1.059
C -1.845 0.830 -1.282
C -2.421 1.876 -2.225
C -0.532 0.253 -1.803
S 0.843 1.419 -1.933
C 1.129 1.783 -0.177
C 1.397 0.556 0.642
C 2.548 -0.204 0.420
C 2.795 -1.351 1.158
C 1.866 -1.734 2.118
N 2.117 -2.949 2.900
O 1.270 -3.283 3.716
O 3.157 -3.556 2.687
C 0.714 -1.008 2.361
C 0.488 0.143 1.614
H -3.783 0.070 -0.677
H -2.449 -1.039 -0.349
H -3.037 -0.824 -1.998
H -1.652 1.304 -0.314
H -1.710 2.680 -2.409
H -2.671 1.420 -3.185
H -3.331 2.308 -1.813
H -0.211 -0.588 -1.187
H -0.669 -0.121 -2.821
H 1.997 2.443 -0.180
H 0.288 2.342 0.231
H 3.246 0.101 -0.347
H 3.681 -1.946 1.006
H 0.020 -1.342 3.116
H -0.406 0.725 1.793

Bonds of each atom but hydrogen, with their lengths:
C1: C2 1.525, H16 1.089, H17 1.091, H18 1.091
C2: C1 1.525, C3 1.522, C4 1.526, H19 1.095
C3: C2 1.522, H20 1.089, H21 1.092, H22 1.088
C4: C2 1.526, S5 1.808, H23 1.091, H24 1.093
S5: C4 1.808, C6 1.816
C6: S5 1.816, C7 1.499, H25 1.090, H26 1.089
C7: C6 1.499, C8 1.397, C15 1.393
C8: C7 1.397, C9 1.386, H27 1.081
C9: C8 1.386, C10 1.390, H28 1.078
C10: C9 1.390, N11 1.467, C14 1.383
N11: C10 1.467, O12 1.223, O13 1.223
O12: N11 1.223
O13: N11 1.223
C14: C10 1.383, C15 1.391, H29 1.079
C15: C7 1.393, C14 1.391, H30 1.082

Double bond: N11=O12
Aromatic bonds: C7:C8, C7:C15, C8:C9, C9:C10, C10:C14, C14:C15

SMILES: CC(C)CSCc1ccc([N+](=O)[O-])cc1

---

18
C4H8O5S
O -2.406 2.242 -1.463
S -1.065 2.017 -1.104
O -0.212 3.060 -0.660
O -0.390 1.271 -2.305
O -1.075 0.886 0.004
C 0.207 0.586 0.612
C -0.035 -0.533 1.593
C -0.036 -1.748 0.667
C 1.020 -1.369 -0.364
O 1.089 0.081 -0.350
H 0.457 0.917 -1.974
H 0.618 1.512 1.001
H 0.804 -0.568 2.287
H -0.957 -0.394 2.149
H -1.011 -1.856 0.197
H 0.211 -2.673 1.180
H 0.772 -1.693 -1.372
H 2.009 -1.736 -0.100

Bonds of each atom but hydrogen, with their lengths:
O1: S2 1.406
S2: O1 1.406, O3 1.419, O4 1.567, O5 1.583
O3: S2 1.419
O4: S2 1.567, H11 0.976
O5: S2 1.583, C6 1.450
C6: O5 1.450, C7 1.508, O10 1.399, H12 1.085
C7: C6 1.508, C8 1.528, H13 1.089, H14 1.086
C8: C7 1.528, C9 1.524, H15 1.088, H16 1.086
C9: C8 1.524, O10 1.452, H17 1.087, H18 1.087
O10: C6 1.399, C9 1.452

Double bonds: O1=S2, S2=O3

SMILES: O=S(=O)(O)O[C@H]1CCCO1